# Computed geometry and vibrations (gas phase, Å, at the energy minimum)

## Fc1ccc(CC[C@H](Br)OC(F)(F)F)cc1, C10H9BrF4O

Frequencies (harmonic, cm-1): 22, 24, 34, 43, 73, 114, 132, 173, 237, 255, 315, 329, 377, 415, 422, 427, 457, 474, 500, 557, 598, 638, 646, 651, 692, 723, 742, 831, 834, 846, 870, 900, 959, 978, 980, 1027, 1035, 1092, 1111, 1130, 1168, 1178, 1209, 1222, 1235, 1266, 1272, 1294, 1319, 1321, 1332, 1361, 1377, 1427, 1450, 1481, 1497, 1554, 1643, 1660, 3043, 3057, 3100, 3110, 3130, 3174, 3184, 3216, 3216
Zero-point energy: 467 kJ/mol
Entropy at 298.15 K (vibrations below 60 cm^-1 counted as 60): 519.4 J/(mol K)
Rotational constants (GHz): 0.547, 0.238, 0.202

25
Fc1ccc(CC[C@H](Br)OC(F)(F)F)cc1
C -1.000 2.362 -2.029
C -1.164 1.075 -2.508
C 1.639 -0.711 -0.655
H 0.095 -2.141 -0.175
C 0.358 -0.951 1.526
C 0.937 -1.653 0.323
H 0.093 3.712 -0.787
O -0.325 -1.914 2.300
H -1.954 0.861 -3.212
C -0.001 2.693 -1.134
H 2.003 -1.308 -1.492
F -1.232 -0.466 3.739
F -1.928 -2.501 3.614
H 1.647 1.931 0.002
H 1.617 -2.431 0.667
H -0.406 -0.922 -2.437
H 2.511 -0.270 -0.174
H -0.301 -0.131 1.254
C 0.862 1.690 -0.703
C -1.448 -1.491 2.919
Br 1.773 -0.128 2.599
F -2.378 -1.098 2.043
C -0.291 0.089 -2.066
F -1.838 3.322 -2.453
C 0.731 0.380 -1.160

## O/C=C/C=N\C(F)(F)F, C4H4F3NO

Frequencies (harmonic, cm-1): 52, 114, 137, 194, 253, 344, 361, 496, 509, 534, 544, 609, 656, 751, 850, 854, 964, 1006, 1143, 1167, 1180, 1228, 1264, 1285, 1351, 1390, 1451, 1679, 1699, 3121, 3202, 3205, 3807
Zero-point energy: 224 kJ/mol
Entropy at 298.15 K (vibrations below 60 cm^-1 counted as 60): 380.8 J/(mol K)
Rotational constants (GHz): 4.152, 0.791, 0.752

13
O/C=C/C=N\C(F)(F)F
C 1.705 -0.668 0.836
H -0.698 -1.346 1.364
H 1.593 -1.415 1.610
F -1.338 1.893 -0.534
N -1.823 -0.253 0.125
C -1.873 0.715 -0.900
O 2.993 -0.367 0.621
H 3.058 0.299 -0.070
F -1.231 0.328 -2.017
H 0.775 0.602 -0.573
C -0.673 -0.596 0.576
F -3.133 0.950 -1.239
C 0.646 -0.141 0.200

## O/C=C\C=N/C(F)(F)F, C4H4F3NO

Frequencies (harmonic, cm-1): 50, 81, 140, 202, 249, 327, 347, 431, 510, 522, 578, 661, 668, 766, 802, 846, 957, 997, 1046, 1158, 1187, 1218, 1262, 1284, 1308, 1404, 1472, 1676, 1714, 3159, 3184, 3247, 3876
Zero-point energy: 223 kJ/mol
Entropy at 298.15 K (vibrations below 60 cm^-1 counted as 60): 383.9 J/(mol K)
Rotational constants (GHz): 4.433, 0.804, 0.773

13
O/C=C\C=N/C(F)(F)F
C -0.668 0.153 -0.075
C 1.469 -1.497 0.913
F 0.809 -1.234 2.053
H -2.011 2.560 -1.582
F 2.607 -2.089 1.251
O -1.224 2.088 -1.306
C -1.575 0.997 -0.589
H -1.034 -0.693 0.482
H 1.027 1.249 -0.833
C 0.753 0.369 -0.261
F 0.741 -2.401 0.237
N 1.742 -0.334 0.157
H -2.635 0.833 -0.448

## O=C(/C=C/[C@H](O)CCO)CCO, C8H14O4

Frequencies (harmonic, cm-1): 28, 42, 47, 82, 110, 138, 150, 171, 214, 235, 267, 280, 288, 318, 384, 448, 458, 529, 545, 559, 637, 700, 810, 830, 893, 898, 928, 964, 986, 1018, 1032, 1057, 1065, 1098, 1103, 1111, 1162, 1184, 1212, 1252, 1258, 1282, 1294, 1316, 1327, 1341, 1399, 1401, 1404, 1425, 1433, 1449, 1456, 1468, 1512, 1528, 1683, 1742, 3024, 3025, 3026, 3028, 3052, 3073, 3076, 3107, 3107, 3160, 3186, 3795, 3843, 3864
Zero-point energy: 576 kJ/mol
Entropy at 298.15 K (vibrations below 60 cm^-1 counted as 60): 494.4 J/(mol K)
Rotational constants (GHz): 3.146, 0.278, 0.268

26
O=C(/C=C/[C@H](O)CCO)CCO
O -4.816 -0.403 -1.367
H -4.089 -0.363 -1.996
H 1.318 -1.741 1.621
H -5.335 0.548 0.332
H -0.738 -0.381 1.297
C 4.073 0.409 0.443
C -3.239 0.094 0.415
O 1.702 -0.867 1.526
C -4.483 0.514 -0.345
C 1.765 -0.558 0.142
H 5.486 -0.819 -0.108
H -4.338 1.517 -0.755
H 2.224 1.476 0.602
H 2.653 0.993 -1.042
H 4.652 1.333 0.378
H -3.376 -0.901 0.848
O -2.076 0.234 -1.663
C -2.008 0.049 -0.459
O 4.614 -0.582 -0.424
C -0.725 -0.238 0.224
H 2.242 -1.378 -0.405
H 4.078 0.062 1.478
C 0.420 -0.301 -0.460
C 2.651 0.672 0.001
H -3.043 0.772 1.250
H 0.388 -0.139 -1.532

## CS[C@H]1CCC[C@H]1O[N+](=O)[O-], C6H11NO3S

Frequencies (harmonic, cm-1): 36, 55, 72, 102, 137, 171, 186, 199, 242, 326, 350, 443, 573, 629, 694, 716, 730, 748, 774, 816, 856, 883, 915, 959, 976, 984, 993, 1031, 1049, 1081, 1152, 1173, 1214, 1251, 1283, 1291, 1310, 1321, 1336, 1350, 1356, 1364, 1398, 1476, 1490, 1492, 1497, 1518, 1703, 3037, 3046, 3075, 3083, 3084, 3097, 3111, 3120, 3133, 3137, 3148
Zero-point energy: 465 kJ/mol
Entropy at 298.15 K (vibrations below 60 cm^-1 counted as 60): 448.6 J/(mol K)
Rotational constants (GHz): 1.330, 0.780, 0.595

22
CS[C@H]1CCC[C@H]1O[N+](=O)[O-]
O 3.121 2.552 -0.290
H -1.888 -0.440 -1.270
O 1.899 1.634 -1.836
H -1.716 2.275 0.738
H -2.988 0.265 0.729
C -1.922 0.079 0.839
O 1.109 1.937 0.234
H 1.996 -3.166 0.757
C -0.066 1.254 -0.232
H 1.618 -2.634 -0.889
C -1.361 -0.711 -0.352
H -1.778 -0.481 1.760
C 1.273 -2.633 0.144
H -0.400 1.726 -1.155
C -1.105 1.388 0.885
H -0.587 1.496 1.836
H 0.520 -0.457 -1.455
S 1.195 -0.950 0.778
N 2.130 2.042 -0.724
H -1.452 -1.789 -0.233
H 0.313 -3.137 0.215
C 0.090 -0.249 -0.477